Isomers (calculated, isolated molecules, 298.15 K)

**C10H11F3Si (±3 kJ/mol)**

| isomer | ΔH relative to the lowest isomer listed (kJ/mol) |
| --- | --- |
| FC(F)(F)c1ccc([C@H]2C[C@@H]2[SiH3])cc1 | 33 |
| FC(F)(F)c1ccc(/C=C/C[SiH3])cc1 | 0 |

**C3H2N4O3 (±1.9 kJ/mol)**

| isomer | ΔH relative to the lowest isomer listed (kJ/mol) |
| --- | --- |
| O=[N+]([O-])c1nnncc1O | 49 |
| [N-]=[N+]=NC(=O)/C=C/[N+](=O)[O-] | 46 |
| O=Cc1n[nH]nc1[N+](=O)[O-] | 0 |

**C11H19N3O3S (±1.2 kJ/mol)**

| isomer | ΔH relative to the lowest isomer listed (kJ/mol) |
| --- | --- |
| CC(=O)N[C@H]1CC[C@H]2S[C@@H](N[C@@H]3CN3)OC[C@H]2O1 | 9 |
| CC(=O)N[C@H]1CC[C@H]2S[C@@H](N[C@H]3CN3)OC[C@@H]2O1 | 7 |
| CC(=O)N[C@H]1CC[C@H]2S[C@H](N[C@H]3CN3)OC[C@@H]2O1 | 3 |
| CC(=O)N[C@H]1CC[C@H]2S[C@@H](N[C@@H]3CN3)OC[C@@H]2O1 | 0 |

**C6H7FO (±1.5 kJ/mol)**

| isomer | ΔH relative to the lowest isomer listed (kJ/mol) |
| --- | --- |
| C#C[C@H]1C[C@H](F)CO1 | 191 |
| C#C[C@H](F)CC(C)=O | 156 |
| C#C[C@H]1CO[C@H](F)C1 | 149 |
| C[C@H](F)c1ccco1 | 32 |
| C=C/C=C(\C)C(=O)F | 12 |
| O=C1C=CC[C@H](F)C1 | 0 |

**C6H8N4O (±2 kJ/mol)**

| isomer | ΔH relative to the lowest isomer listed (kJ/mol) |
| --- | --- |
| CNc1cnnc(/C=N/O)c1 | 316 |
| ON[C@H]1CNc2nnccc21 | 314 |
| NCc1cnncc1C(N)=O | 114 |
| NCc1nccc(C(N)=O)n1 | 0 |

**C10H18N2O (±1 kJ/mol)**

| isomer | ΔH relative to the lowest isomer listed (kJ/mol) |
| --- | --- |
| C1CN[C@H]2[C@H](C1)CO[C@@H]1NCC[C@@H]21 | 41 |
| C1CN[C@H]2[C@@H](C1)CO[C@H]1NCC[C@H]21 | 13 |
| C1CN[C@H]2[C@H](C1)CO[C@H]1NCC[C@H]21 | 2 |
| C1CN[C@H]2[C@H](C1)CO[C@@H]1NCC[C@H]21 | 0 |